# Isomers, computed (gas phase, 298.15 K)

## C12H13NO3 (±1.1 kJ/mol)

isomer,enthalpy above the lowest of these (kJ/mol)
CC(=O)O[C@H]1CC[C@H](c2ccncc2)C1=O,0.0
CC(=O)O[C@H]1CC[C@@H](c2ccncc2)C1=O,0.8

## C12H23ClF2N4 (±1.2 kJ/mol)

isomer,enthalpy above the lowest of these (kJ/mol)
NC[C@]1(CF)C[C@H](NN)CC[C@@H]2NCC[C@@]2(Cl)[C@H]1F,0.0
NC[C@]1(CF)C[C@H](NN)CC[C@H]2NCC[C@@]2(Cl)[C@H]1F,2.4
NC[C@]1(CF)C[C@H](NN)CC[C@@H]2NCC[C@]2(Cl)[C@H]1F,14.6
NC[C@]1(CF)C[C@H](NN)CC[C@@H]2NCC[C@]2(Cl)[C@@H]1F,18.1

## C12H18F3N3O3 (±1.3 kJ/mol)

isomer,enthalpy above the lowest of these (kJ/mol)
C[C@](CN)(O[C@]1(C(F)(F)F)CCCCOC1)c1ncon1,0.0
C[C@](CN)(O[C@@]1(C(F)(F)F)CCCCOC1)c1ncon1,11.5

## C4H7N5O (±1.9 kJ/mol)

isomer,enthalpy above the lowest of these (kJ/mol)
CC(=O)n1cnc(NN)n1,0.0
CN(C)C(=O)n1cnnn1,49.0
NCc1n[nH]c(/C=N\O)n1,84.2
COc1nncc(NN)n1,107.5
NCONc1ccnnn1,259.0

## C11H10N2O5 (±1.2 kJ/mol)

isomer,enthalpy above the lowest of these (kJ/mol)
O=C(C[C@H]1CO1)O/N=C/c1ccc([N+](=O)[O-])cc1,0.0
O=C(C[C@H]1CO1)O/N=C\c1ccc([N+](=O)[O-])cc1,9.9

## C11H16N2OS (±3 kJ/mol)

isomer,enthalpy above the lowest of these (kJ/mol)
CSCNC(=O)[C@H](N)Cc1ccccc1,0.0
CS[C@H](N)C(=O)NCCc1ccccc1,6.7
N[C@H](C(=O)NCC1CCC1)c1cccs1,103.5

## C11H11NO5 (±1.1 kJ/mol)

isomer,enthalpy above the lowest of these (kJ/mol)
O=C(O)[C@H](Cc1ccc([N+](=O)[O-])cc1)[C@@H]1CO1,0.0
O=C(O)[C@H](Cc1ccc([N+](=O)[O-])cc1)[C@H]1CO1,3.5

## C8H18O2Si (±2 kJ/mol)

isomer,enthalpy above the lowest of these (kJ/mol)
CC[C@H](OC(C)=O)[Si](C)(C)C,0.0
CC(=O)CC[C@H](O)[Si](C)(C)C,50.3
C=C(C)CC(O)(O)[Si](C)(C)C,77.8
C[Si](C)(C)CC(O)(O)C1CC1,84.2
CC(=O)O[C@H](C[SiH3])C(C)(C)C,94.9